## Bridge cut from gold, Au56, calculated

Root-mean-square spreads of the atoms along three axes (Å): as cut 6.4 × 2.9 × 1.5, relaxed 3.9 × 2.5 × 2.0

Energy released: 29.4 eV, error not measured

As cut (Å):
Au (-10.09, -2.02, 0.00); Au (-10.09, -2.05, 4.06); Au (-10.13, -1.99, 8.09); Au (-10.11, 0.00, -2.00); Au (-10.12, 0.04, 2.04); Au (-10.10, 0.00, 6.06); Au (-10.13, 2.02, 0.02); Au (-10.11, 2.02, 4.03); Au (-8.11, -2.00, 2.01); Au (-8.06, -2.04, 6.07); Au (-8.11, -0.02, 0.01); Au (-8.10, -0.01, 4.03); Au (-8.09, -0.01, 8.11); Au (-8.05, 2.05, 2.06); Au (-8.09, 2.03, 6.10); Au (-6.02, -2.03, 8.10); Au (-6.05, 0.01, 2.02); Au (-6.08, 0.02, 6.08); Au (-6.05, 2.00, 8.11); Au (-4.04, -2.05, 6.04); Au (-4.01, -0.02, 8.13); Au (-4.06, 2.03, 6.06); Au (-2.03, -2.03, 0.01); Au (-2.00, -2.01, 4.03); Au (-2.02, -2.01, 8.08); Au (-2.00, 0.03, -2.02); Au (-2.04, -0.02, 2.03); Au (-2.05, -0.03, 6.06); Au (-2.02, 2.04, 8.09); Au (0.02, -2.02, 2.03); Au (-0.00, -2.05, 6.09); Au (-0.00, 0.03, 0.02); Au (0.03, 0.01, 4.06); Au (-0.01, 0.00, 8.10); Au (0.01, 2.00, 1.98); Au (0.01, 2.04, 6.05); Au (2.00, -2.00, 8.08); Au (2.01, -0.02, 2.03); Au (2.02, 0.02, 6.06); Au (2.03, 2.02, 8.06); Au (4.05, -2.03, 6.06); Au (4.02, 0.00, 8.07); Au (4.07, 2.00, 6.06); Au (6.09, -2.02, 8.10); Au (6.07, 0.01, 2.02); Au (6.10, -0.04, 6.07); Au (6.08, 2.04, 8.09); Au (8.09, -2.01, 2.04); Au (8.11, -2.01, 6.08); Au (8.08, -0.00, -0.00); Au (8.10, -0.03, 4.03); Au (8.13, 0.00, 8.09); Au (8.08, 2.08, 2.04); Au (8.08, 2.01, 6.09); Au (10.11, 0.01, 2.07); Au (10.13, 0.01, 6.08)

Relaxed (Å):
Au -6.42 -0.75 -0.12
Au -7.87 -2.05 4.07
Au -7.08 -1.77 6.68
Au -4.30 0.61 -1.19
Au -7.53 -0.04 2.27
Au -7.06 0.38 5.01
Au -5.65 1.66 0.94
Au -6.92 2.43 3.21
Au -5.99 -2.37 2.06
Au -5.28 -2.48 4.78
Au -3.87 -1.49 0.48
Au -4.80 -0.06 3.05
Au -5.77 0.49 7.47
Au -4.21 2.71 3.07
Au -5.53 2.58 5.51
Au -4.46 -2.00 7.40
Au -3.37 -2.67 2.88
Au -3.81 0.28 5.55
Au -4.09 2.60 7.77
Au -2.74 -2.93 5.52
Au -3.04 0.15 8.32
Au -2.85 3.18 5.37
Au -1.32 -1.81 1.26
Au -0.78 -3.01 3.61
Au -1.81 -2.29 8.11
Au -1.71 -0.11 -0.78
Au -2.89 1.42 1.07
Au -2.11 -0.10 3.43
Au -1.45 2.24 7.50
Au 1.17 -1.65 2.24
Au -0.21 -3.48 6.22
Au -0.15 0.78 1.39
Au 0.48 0.50 4.16
Au -0.26 0.05 8.62
Au -1.50 2.64 3.05
Au -0.12 3.19 5.31
Au 0.91 -2.42 8.59
Au 1.19 2.86 2.86
Au -1.23 -0.48 6.02
Au 1.20 2.12 7.46
Au 2.28 -4.18 6.87
Au 2.48 0.04 8.60
Au 2.58 3.11 5.30
Au 3.64 -2.37 8.34
Au 1.83 -3.28 4.30
Au 1.44 -1.12 6.21
Au 3.88 2.16 7.48
Au 3.75 -1.74 3.04
Au 4.11 -2.60 5.64
Au 2.56 0.63 1.90
Au 3.10 0.37 4.76
Au 4.79 -0.30 7.06
Au 3.88 2.85 2.97
Au 5.32 1.85 5.16
Au 5.21 0.57 2.54
Au 5.89 -0.86 4.67

---

## Snowman cut from potassium bromide, K13Br13

Root-mean-square spreads of the atoms along three axes (Å): as cut 4.7 × 2.4 × 2.0, relaxed 3.2 × 2.4 × 2.2

Energy released: 9.3 eV, ±2%

---

## Tree cut from magnesium oxide, Mg17O17

Root-mean-square spreads of the atoms along three axes (Å): as cut 3.1 × 1.8 × 1.6, relaxed 2.5 × 2.1 × 1.1

Energy released: 34.2 eV, ±2%

---

## Wagon cut from different solids and heated, 1.5 ps at each temperature

cut from	atoms	300 K	700 K	1100 K	1600 K	2200 K
gold	Au56	loses its shape without heat	loses its shape without heat	loses its shape without heat	loses its shape without heat	loses its shape without heat
zinc oxide	Zn17O17	loses its shape without heat	loses its shape without heat	loses its shape without heat	loses its shape without heat	loses its shape without heat
zinc sulfide	Zn18S18	loses its shape without heat	loses its shape without heat	loses its shape without heat	loses its shape without heat	loses its shape without heat
silicon carbide	C29H70Si30	holds its shape	holds its shape	holds its shape	holds its shape	bends but holds
calcium oxide	Ca31O31	bends but holds	bends but holds	bends but holds	rearranges	rearranges
silver	Ag56	loses its shape without heat	loses its shape without heat	loses its shape without heat	loses its shape without heat	loses its shape without heat
germanium	Ge60H66	holds its shape	holds its shape	holds its shape	holds its shape	loses a piece
table salt	Na32Cl32	loses its shape without heat	loses its shape without heat	loses its shape without heat	loses its shape without heat	loses its shape without heat
diamond	C58H66	holds its shape	holds its shape	holds its shape	holds its shape	holds its shape
copper chloride	Cu20Cl20	loses its shape without heat	loses its shape without heat	loses its shape without heat	loses its shape without heat	loses its shape without heat
potassium bromide	K30Br30	bends but holds	bends but holds	rearranges	loses its order and draws into a ball	loses its order and draws into a ball
silicon	H70Si66	holds its shape	holds its shape	holds its shape	holds its shape	holds its shape
copper	Cu70	loses its shape without heat	loses its shape without heat	loses its shape without heat	loses its shape without heat	loses its shape without heat
magnesium oxide	Mg29O29	loses its shape without heat	loses its shape without heat	loses its shape without heat	loses its shape without heat	loses its shape without heat
silver chloride	Ag29Cl29	loses its shape without heat	loses its shape without heat	loses its shape without heat	loses its shape without heat	loses its shape without heat
gallium nitride	Ga18N18	bends but holds	bends but holds	loses a piece	loses a piece	loses a piece